Conformers, computed (gas phase, atoms numbered as in the SMILES, hydrogens last, ±0.4 kJ/mol)

CN(C)c1cc(O)cc(C(F)(F)F)n1

conformer	shape	relative energy (kJ/mol)
1	C1-N2-C4-C5 -13°; C5-C6-O7-H22 180°; C8-C9-C10-F11 118°	0.00
2	C1-N2-C4-C5 167°; C5-C6-O7-H22 1°; C8-C9-C10-F11 -1°	1.44

COC(=O)c1cc(C(N)=O)cc(C#N)n1

conformer	shape	relative energy (kJ/mol)
1	C1-O2-C3-O4 0°; O2-C3-C5-C6 178°; C6-C7-C8-N9 16°; C7-C8-N9-H20 15°	0.00
2	C1-O2-C3-O4 0°; O2-C3-C5-C6 178°; C6-C7-C8-N9 159°; C7-C8-N9-H20 -174°	3.87
3	C1-O2-C3-O4 0°; O2-C3-C5-C6 2°; C6-C7-C8-N9 -20°; C7-C8-N9-H20 -174°	8.35
4	C1-O2-C3-O4 0°; O2-C3-C5-C6 0°; C6-C7-C8-N9 -160°; C7-C8-N9-H20 18°	8.46

COC(=O)c1cc(CN)cc(Br)n1

conformer	shape	relative energy (kJ/mol)
1	C1-O2-C3-O4 0°; O2-C3-C5-C6 179°; C6-C7-C8-N9 158°; C7-C8-N9-H20 -73°	0.00
2	C1-O2-C3-O4 0°; O2-C3-C5-C6 177°; C6-C7-C8-N9 -36°; C7-C8-N9-H20 -72°	2.29
3	C1-O2-C3-O4 0°; O2-C3-C5-C6 179°; C6-C7-C8-N9 86°; C7-C8-N9-H20 58°	2.85
4	C1-O2-C3-O4 0°; O2-C3-C5-C6 -1°; C6-C7-C8-N9 159°; C7-C8-N9-H20 -72°	6.38
5	C1-O2-C3-O4 0°; O2-C3-C5-C6 4°; C6-C7-C8-N9 34°; C7-C8-N9-H20 -171°	7.15

COC(=O)c1cc(CO)nc(C2CC2)c1

conformer	shape	relative energy (kJ/mol)
1	C1-O2-C3-O4 0°; O2-C3-C5-C6 -2°; C6-C7-C8-O9 178°; C7-C8-O9-H22 3°; N10-C11-C12-C13 35°; hydrogen bond O9-H···N10 1.98 Å	0.00
2	C1-O2-C3-O4 0°; O2-C3-C5-C6 178°; C6-C7-C8-O9 180°; C7-C8-O9-H22 0°; N10-C11-C12-C13 35°; hydrogen bond O9-H···N10 1.98 Å	0.26
3	C1-O2-C3-O4 0°; O2-C3-C5-C6 0°; C6-C7-C8-O9 -180°; C7-C8-O9-H22 1°; N10-C11-C12-C13 46°; hydrogen bond O9-H···N10 1.97 Å	14.82